Reaction thermochemistry (calculated, gas phase, 298.15 K, ±3 kJ/mol)

| reaction | type | heat of reaction (kJ/mol) |
| --- | --- | --- |
| CC=C=COc1ccccc1 + O[N+](=O)[O-] → CC=C=COc1ccccc1[N+](=O)[O-] + O | nitration of the aromatic ring with nitric acid | -110.3 |
| CC=C=COc1ccccc1 + O → CC(O)C=COc1ccccc1 | addition of water to the C=C bond | -104.1 |
| CC=C=COc1ccccc1 + Br → CCC(Br)=COc1ccccc1 | addition of hydrogen bromide to the C=C bond | -126.1 |
| CC=C=COc1ccccc1 + Cl → CC=C(Cl)COc1ccccc1 | addition of hydrogen chloride to the C=C bond | -122.0 |
| CC=C=COc1ccccc1 + ClCl → CC=C=COc1ccccc1Cl + Cl | chlorination of the aromatic ring | -119.5 |
| CC=C=COc1ccccc1 + Br → CC=CC(Br)Oc1ccccc1 | addition of hydrogen bromide to the C=C bond | -133.7 |
| CC=C=COc1ccccc1 + O → CC=C(O)COc1ccccc1 | addition of water to the C=C bond | -109.8 |
| CC=C=COc1ccccc1 + BrBr → CC=C(Br)C(Br)Oc1ccccc1 | addition of bromine to the C=C bond | -174.2 |